Effects of one substituent (computed, isolated molecules, 298.15 K, ±3 kJ/mol)

Bond dissociation enthalpy

substituent,molecule,product,bond dissociation enthalpy (kJ/mol)
dimethylamino,CN(C)c1ccc2ccc(C(=O)O)cc2n1,CN(C)c1ccc2[c]cc(C(=O)O)cc2n1 + [H],472.2
amino,Nc1ccc2ccc(C(=O)O)cc2n1,Nc1ccc2[c]cc(C(=O)O)cc2n1 + [H],472.6
ethyl,CCc1ccc2ccc(C(=O)O)cc2n1,CCc1ccc2[c]cc(C(=O)O)cc2n1 + [H],473.1
aminomethyl,NCc1ccc2ccc(C(=O)O)cc2n1,NCc1ccc2[c]cc(C(=O)O)cc2n1 + [H],473.4
methoxy,COc1ccc2ccc(C(=O)O)cc2n1,COc1ccc2[c]cc(C(=O)O)cc2n1 + [H],473.4
vinyl,C=Cc1ccc2ccc(C(=O)O)cc2n1,C=Cc1ccc2[c]cc(C(=O)O)cc2n1 + [H],473.5
methylthio,CSc1ccc2ccc(C(=O)O)cc2n1,CSc1ccc2[c]cc(C(=O)O)cc2n1 + [H],473.5
hydroxy,O=C(O)c1ccc2ccc(O)nc2c1,O=C(O)c1c[c]c2ccc(O)nc2c1 + [H],473.8
mercapto,O=C(O)c1ccc2ccc(S)nc2c1,O=C(O)c1c[c]c2ccc(S)nc2c1 + [H],473.9
acetamido,CC(=O)Nc1ccc2ccc(C(=O)O)cc2n1,CC(=O)Nc1ccc2[c]cc(C(=O)O)cc2n1 + [H],473.9
hydroxymethyl,O=C(O)c1ccc2ccc(CO)nc2c1,O=C(O)c1c[c]c2ccc(CO)nc2c1 + [H],474.2
acetoxy,CC(=O)Oc1ccc2ccc(C(=O)O)cc2n1,CC(=O)Oc1ccc2[c]cc(C(=O)O)cc2n1 + [H],474.2
fluoro,O=C(O)c1ccc2ccc(F)nc2c1,O=C(O)c1c[c]c2ccc(F)nc2c1 + [H],474.4
chloro,O=C(O)c1ccc2ccc(Cl)nc2c1,O=C(O)c1c[c]c2ccc(Cl)nc2c1 + [H],474.5
bromo,O=C(O)c1ccc2ccc(Br)nc2c1,O=C(O)c1c[c]c2ccc(Br)nc2c1 + [H],474.6
formyl,O=Cc1ccc2ccc(C(=O)O)cc2n1,O=Cc1ccc2[c]cc(C(=O)O)cc2n1 + [H],474.7
carbamoyl,NC(=O)c1ccc2ccc(C(=O)O)cc2n1,NC(=O)c1ccc2[c]cc(C(=O)O)cc2n1 + [H],474.8
trifluoromethyl,O=C(O)c1ccc2ccc(C(F)(F)F)nc2c1,O=C(O)c1c[c]c2ccc(C(F)(F)F)nc2c1 + [H],475.0
nitro,O=C(O)c1ccc2ccc([N+](=O)[O-])nc2c1,O=C(O)c1c[c]c2ccc([N+](=O)[O-])nc2c1 + [H],475.6
carboxy,O=C(O)c1ccc2ccc(C(=O)O)nc2c1,O=C(O)c1c[c]c2ccc(C(=O)O)nc2c1 + [H],475.8

substituent,molecule,product,bond dissociation enthalpy (kJ/mol)
silyl,CC(N)[SiH3],[CH2]C(N)[SiH3] + [H],413.5
acetyl,CC(=O)C(C)N,[CH2]C(N)C(C)=O + [H],424.2
isopropyl,CC(C)C(C)N,[CH2]C(N)C(C)C + [H],425.4
H,CCN,[CH2]CN + [H],425.7
hydroxymethyl,CC(N)CO,[CH2]C(N)CO + [H],426.1
acetoxy,CC(=O)OC(C)N,[CH2]C(N)OC(C)=O + [H],426.8
aminomethyl,CC(N)CN,[CH2]C(N)CN + [H],426.9
chloromethyl,CC(N)CCl,[CH2]C(N)CCl + [H],426.9
vinyl,C=CC(C)N,[CH2]C(N)C=C + [H],427.0
4-methoxyphenyl,COc1ccc(C(C)N)cc1,[CH2]C(N)c1ccc(OC)cc1 + [H],427.4
phenyl,CC(N)c1ccccc1,[CH2]C(N)c1ccccc1 + [H],427.9
propargyl,C#CCC(C)N,C#CCC([CH2])N + [H],428.0
4-chlorophenyl,CC(N)c1ccc(Cl)cc1,[CH2]C(N)c1ccc(Cl)cc1 + [H],428.1
2-thienyl,CC(N)c1cccs1,[CH2]C(N)c1cccs1 + [H],428.4
carboxy,CC(N)C(=O)O,[CH2]C(N)C(=O)O + [H],428.6
cyanomethyl,CC(N)CC#N,[CH2]C(N)CC#N + [H],429.1
allyl,C=CCC(C)N,[CH2]C(N)CC=C + [H],429.7
ethynyl,C#CC(C)N,C#CC([CH2])N + [H],430.9
trifluoromethyl,CC(N)C(F)(F)F,[CH2]C(N)C(F)(F)F + [H],431.1
nitro,CC(N)[N+](=O)[O-],[CH2]C(N)[N+](=O)[O-] + [H],431.7

Hydrolysis of the C(=O)-N bond with O

substituent,molecule,product,reaction enthalpy (kJ/mol)
fluoro,CC(C)(C)CC(=O)NCF,CC(C)(C)CC(=O)O + NCF,5.3
bromo,CC(C)(C)CC(=O)NCBr,CC(C)(C)CC(=O)O + NCBr,10.2
trifluoromethyl,CC(C)(C)CC(=O)NCC(F)(F)F,CC(C)(C)CC(=O)O + NCC(F)(F)F,16.8
methoxy,COCNC(=O)CC(C)(C)C,CC(C)(C)CC(=O)O + COCN,17.1
ethynyl,C#CCNC(=O)CC(C)(C)C,C#CCN + CC(C)(C)CC(=O)O,19.5
vinyl,C=CCNC(=O)CC(C)(C)C,C=CCN + CC(C)(C)CC(=O)O,24.9
methoxycarbonyl,COC(=O)CNC(=O)CC(C)(C)C,CC(C)(C)CC(=O)O + COC(=O)CN,25.5
methylsulfinyl,CS(=O)CNC(=O)CC(C)(C)C,CC(C)(C)CC(=O)O + CS(=O)CN,25.6
isopropenyl,C=C(C)CNC(=O)CC(C)(C)C,C=C(C)CN + CC(C)(C)CC(=O)O,26.2
H,CNC(=O)CC(C)(C)C,CC(C)(C)CC(=O)O + CN,26.5
amino,CC(C)(C)CC(=O)NCN,CC(C)(C)CC(=O)O + NCN,27.1
hydroxymethyl,CC(C)(C)CC(=O)NCCO,CC(C)(C)CC(=O)O + NCCO,27.4
methyl,CCNC(=O)CC(C)(C)C,CC(C)(C)CC(=O)O + CCN,27.6
cyclopropyl,CC(C)(C)CC(=O)NCC1CC1,CC(C)(C)CC(=O)O + NCC1CC1,28.8
ethyl,CCCNC(=O)CC(C)(C)C,CC(C)(C)CC(=O)O + CCCN,29.3
acetyl,CC(=O)CNC(=O)CC(C)(C)C,CC(=O)CN + CC(C)(C)CC(=O)O,29.4
benzyl,CC(C)(C)CC(=O)NCCc1ccccc1,CC(C)(C)CC(=O)O + NCCc1ccccc1,30.1
phenyl,CC(C)(C)CC(=O)NCc1ccccc1,CC(C)(C)CC(=O)O + NCc1ccccc1,30.6
isopropyl,CC(C)CNC(=O)CC(C)(C)C,CC(C)(C)CC(=O)O + CC(C)CN,31.3
4-aminophenyl,CC(C)(C)CC(=O)NCc1ccc(N)cc1,CC(C)(C)CC(=O)O + NCc1ccc(N)cc1,31.6